# Electron affinities of radicals (computed, gas phase, 298.15 K, ±0.018 eV)

| radical | anion | electron affinity (eV) |
| --- | --- | --- |
| CCC(C)([O])O | CCC(C)([O-])O | 2.458 |